Calculated positions (Å), displacements from the relaxed shape (Å), forces (eV/Å, ±0.009) and work on the way back, half of force times distance (eV), distorted molecules. Atoms in the order of the SMILES, hydrogens last

C=C[C@H]1C=C[C@@H]([Si](C)(C)C)C=C1

30
positions, displacements, forces, work
C 4.20 -0.72 -0.34 0.00 0.00 0.00 -0.04 0.02 -0.01 0.00
C 2.89 -0.49 -0.24 0.00 0.00 0.00 0.04 0.03 0.06 0.00
C 2.06 0.18 -1.31 0.00 0.00 0.00 -0.28 -1.28 -0.46 0.00
C 1.00 -0.76 -1.82 0.00 0.00 0.00 0.15 -0.43 -0.18 0.00
C -0.31 -0.56 -1.64 0.00 0.00 0.00 -0.02 0.03 0.01 0.00
C -0.88 0.60 -0.89 0.00 0.00 0.00 -0.41 0.01 0.06 0.00
Si -1.69 0.02 0.73 0.00 0.00 0.00 -0.01 -0.01 -0.06 0.00
C -0.41 -0.77 1.83 0.00 0.00 0.00 0.00 -0.01 0.01 0.00
C -3.03 -1.22 0.31 0.00 0.00 0.00 -0.02 0.00 0.03 0.00
C -2.45 1.50 1.57 0.00 0.00 0.00 -0.01 -0.01 0.00 0.00
C 0.15 1.64 -0.62 0.00 0.00 0.00 -2.97 -0.40 0.11 0.00
C 1.39 1.38 -0.82 -0.07 -0.08 -0.03 5.04 3.78 0.99 0.34
H 4.75 -1.21 0.45 0.00 0.00 0.00 -0.01 -0.01 -0.01 0.00
H 4.76 -0.42 -1.22 0.00 0.00 0.00 0.00 0.01 0.00 0.00
H 2.35 -0.79 0.65 0.00 0.00 0.00 -0.01 0.00 0.00 0.00
H 2.75 0.42 -2.13 0.00 0.00 0.00 -0.06 0.13 0.05 0.00
H 1.34 -1.63 -2.35 0.00 0.00 0.00 -0.05 -0.02 -0.02 0.00
H -1.01 -1.29 -2.04 0.00 0.00 0.00 0.01 0.01 0.00 0.00
H -1.70 1.04 -1.47 0.00 0.00 0.00 -0.03 -0.04 -0.01 0.00
H 0.38 -0.06 2.07 0.00 0.00 0.00 0.00 0.01 0.00 0.00
H -0.86 -1.11 2.76 0.00 0.00 0.00 0.01 0.00 0.00 0.00
H 0.05 -1.63 1.34 0.00 0.00 0.00 -0.01 0.01 0.00 0.00
H -2.60 -2.13 -0.13 0.00 0.00 0.00 0.01 -0.01 -0.01 0.00
H -3.57 -1.52 1.21 0.00 0.00 0.00 0.00 0.00 -0.01 0.00
H -3.75 -0.81 -0.40 0.00 0.00 0.00 0.00 0.00 0.01 0.00
H -3.01 1.19 2.46 0.00 0.00 0.00 0.00 0.00 0.00 0.00
H -3.15 2.02 0.91 0.00 0.00 0.00 -0.01 0.00 0.00 0.00
H -1.69 2.21 1.89 0.00 0.00 0.00 0.01 0.02 0.01 0.00
H -0.20 2.60 -0.24 0.00 0.00 0.00 0.20 -0.02 -0.02 0.00
H 2.15 2.26 -0.55 0.00 0.00 0.00 -1.54 -1.83 -0.55 0.00

Sum of the work: 0.34 eV. Energy above the relaxed shape: 0.35 eV

CCCC#Cc1ccc([N+](=O)[O-])cc1

25
positions, displacements, forces, work
C 0.36 1.10 3.85 0.00 -0.01 0.01 0.01 1.01 -0.25 0.01
C 0.66 2.41 3.09 0.01 0.02 0.02 -1.01 -2.19 -0.92 0.04
C -0.39 2.62 1.98 -0.02 -0.02 0.03 2.24 1.07 -1.55 0.06
C -0.33 1.58 0.92 0.00 -0.03 0.00 -0.25 0.97 0.99 0.01
C -0.27 0.74 0.06 0.01 -0.01 -0.01 0.10 -0.56 -0.63 -0.01
C -0.20 -0.26 -0.98 0.02 0.00 -0.03 0.15 0.60 1.04 0.01
C -0.59 0.06 -2.28 0.03 0.01 -0.03 -0.31 0.92 1.41 0.02
C -0.57 -0.92 -3.22 -0.01 0.00 0.03 -0.27 -0.16 -2.69 0.04
C -0.08 -2.18 -2.93 0.02 0.00 -0.01 -0.17 -0.34 0.33 0.00
N -0.03 -3.20 -3.98 0.00 0.00 -0.01 0.31 0.56 0.47 0.00
O -0.37 -2.85 -5.09 0.01 0.03 0.01 -0.16 -0.26 -0.43 0.01
O 0.41 -4.30 -3.68 0.03 0.01 -0.02 -0.12 -0.15 -0.14 0.00
C 0.30 -2.51 -1.65 -0.01 0.00 -0.01 0.49 -0.45 1.00 0.01
C 0.25 -1.55 -0.64 0.01 -0.01 0.01 -0.59 0.49 -1.72 0.01
H -0.63 1.14 4.30 0.00 -0.01 -0.01 0.16 0.00 0.08 0.00
H 1.11 0.96 4.61 0.02 0.02 -0.01 0.14 -0.23 0.44 0.00
H 0.38 0.25 3.19 0.01 0.01 0.01 0.06 -0.19 -0.24 0.00
H 0.63 3.24 3.73 0.01 0.00 -0.02 0.07 1.10 0.93 0.01
H 1.63 2.34 2.61 -0.02 -0.01 -0.03 0.27 0.10 0.02 0.00
H -1.36 2.71 2.39 0.01 0.02 0.02 -1.18 -0.06 0.46 0.00
H -0.13 3.64 1.52 0.05 0.03 0.04 -0.57 -1.26 0.31 0.03
H -0.97 1.06 -2.48 0.00 0.02 0.00 0.20 -0.47 -0.11 0.00
H -0.89 -0.71 -4.25 -0.03 -0.01 0.01 0.18 -0.16 0.59 0.00
H 0.65 -3.50 -1.41 -0.01 0.01 0.02 -0.05 0.03 -0.21 0.00
H 0.52 -1.74 0.36 -0.03 0.04 0.00 0.28 -0.34 0.79 0.01

Sum of the work: 0.28 eV. Energy above the relaxed shape: 0.29 eV

Fc1ccc(-c2ccc(OC(F)(F)F)cc2)cc1

26
positions, displacements, forces, work
F 2.41 -3.34 4.01 0.00 -0.01 0.00 -0.06 0.00 -0.02 0.00
C 1.89 -2.55 3.07 0.00 0.00 0.01 0.06 1.20 -0.57 0.00
C 2.49 -1.31 2.79 0.00 0.02 0.00 0.33 -0.78 0.68 0.01
C 1.96 -0.52 1.79 0.01 0.00 -0.01 -0.94 -0.97 -0.28 0.00
C 0.81 -0.96 1.08 0.00 -0.04 0.00 0.72 1.15 -0.02 0.02
C 0.28 -0.06 0.01 0.04 0.00 -0.02 -0.79 -0.10 0.06 0.02
C -0.23 -0.62 -1.18 0.02 0.00 -0.02 -0.46 1.25 -0.25 0.00
C -0.80 0.19 -2.19 -0.02 0.01 -0.03 0.79 0.08 1.48 0.03
C -0.82 1.58 -1.94 -0.01 0.03 0.03 -1.07 -2.15 -3.56 0.08
O -1.29 2.40 -3.00 -0.01 0.03 0.01 0.94 -0.57 0.58 0.01
C -2.59 2.65 -2.99 0.01 0.01 0.00 -0.66 -0.97 0.36 0.01
F -2.84 3.41 -4.03 0.03 -0.01 0.00 -0.50 0.24 -0.01 0.01
F -3.36 1.52 -3.07 -0.01 -0.02 0.02 0.63 0.79 -0.22 0.01
F -2.97 3.23 -1.86 0.01 -0.04 0.02 -0.28 0.44 -0.12 0.01
C -0.32 2.12 -0.83 0.01 -0.02 -0.01 0.25 3.10 2.16 0.04
C 0.15 1.33 0.20 -0.05 0.00 0.02 1.01 -1.33 -0.12 0.03
C 0.21 -2.18 1.38 -0.02 -0.02 -0.01 0.73 0.95 -0.07 0.02
C 0.76 -2.95 2.38 0.00 0.03 0.01 -0.05 -1.36 0.60 0.02
H 3.39 -1.04 3.35 0.02 0.00 0.02 -0.34 -0.02 -0.26 0.01
H 2.45 0.39 1.52 0.03 -0.02 -0.04 0.07 0.35 -0.06 0.00
H -0.22 -1.67 -1.31 -0.02 0.02 -0.01 0.19 -0.62 -0.14 0.01
H -1.15 -0.29 -3.09 0.01 -0.05 -0.01 -0.17 0.36 -0.12 0.01
H -0.36 3.23 -0.70 0.01 0.02 0.00 0.03 -1.15 -0.17 0.01
H 0.53 1.78 1.10 -0.03 0.01 0.00 -0.07 0.14 0.21 0.00
H -0.65 -2.48 0.83 0.01 -0.01 -0.03 -0.43 -0.29 -0.09 0.00
H 0.34 -3.93 2.62 0.02 0.00 0.00 0.03 0.24 -0.02 0.00

Sum of the work: 0.35 eV. Energy above the relaxed shape: 0.36 eV